**Electron affinities of radicals (computed, gas phase, 298.15 K, ±1.9 kJ/mol)**

radical: anion | electron affinity (kJ/mol)
O=C([CH]O)CB(O)O: O=C([CH-]O)CB(O)O | 188.1
[O]CC(=O)CB(O)O: O=C(C[O-])CB(O)O | 227.8
O=C([CH]B(O)O)CO: O=C([CH-]B(O)O)CO | 283.2
[O]B(O)CC(=O)CO: O=C(CO)CB([O-])O | 369.1